Reaction enthalpies from bond strengths, computed (isolated molecules, 298.15 K, bond dissociation enthalpies in kJ/mol, from a machine-learned potential, ±2 kJ/mol):

O=[N+]([O-])C1NCCCS1 + methane (C) -> nitromethane (C[N+](=O)[O-]) + C1CNCSC1: ΔH 20 kJ/mol
  broken: N-C in O=[N+]([O-])C1NCCCS1 214, C-H in methane (C) 438
  formed: N-C in nitromethane (C[N+](=O)[O-]) 253, C-H in C1CNCSC1 379